# Computed reaction energies (isolated molecules, 298.15 K, machine-learned potential, ±3 kJ/mol)

| reaction | heat of reaction (kJ/mol) |
| --- | --- |
| C#CCC=CC(=C)C=C + C=CC=C ⇌ C#CCC=CC1(C=C)CC=CCC1 | -140 |
| C#CCC=CC(=C)C=C + C=CC=C ⇌ C#CCC=CC(=C)C1CC=CCC1 | -158 |
| C#CCC=CC(=C)C=C + C=C ⇌ C#CCC1C=C(C=C)CCC1 | -185 |
| C#CCC=CC(=C)C=C + Cl ⇌ C#CCC=CC(C=C)CCl | -32 |
| C#CCC=CC(=C)C=C + ClCl ⇌ C#CC(Cl)C=CC(=C)C=C + Cl | -108 |
| C#CCC=CC(=C)C=C + C=C ⇌ C#CCC=CC1=CCCCC1 | -182 |
| C#CCC=CC(=C)C=C + BrBr ⇌ C#CCC=CC(Br)(C=C)CBr | -95 |
| C#CCC=CC(=C)C=C + [H][H] ⇌ C#CCC=CC(C)C=C | -101 |